# Calculated tautomeric equilibria (isolated molecules, 298.15 K, from a machine-learned potential, ±0.016 eV)

tautomer A       tautomer B       ΔH (A to B) (eV)  ΔG (A to B) (eV)
CN(C)c1ncn[nH]1  CN(C)c1nnc[nH]1  0.309             0.309
CN(C)c1ncn[nH]1  CN(C)c1nc[nH]n1  -0.029            -0.020